## Geometry and vibrations, computed (isolated molecules, Å, at the energy minimum)

### Cc1nc(OCC(=O)c2cccnc2)nc([N+](=O)[O-])n1, C11H9N5O4

29
Cc1nc(OCC(=O)c2cccnc2)nc([N+](=O)[O-])n1
N 2.8691 3.4369 -1.4247
C 1.5805 -0.0190 0.7480
H 1.8621 -0.3867 -0.2382
H 3.0894 1.5596 -0.6428
H 0.1563 5.4176 -1.1783
C 0.2995 3.4529 -0.3131
O -0.4541 1.1547 1.1156
H -0.6876 3.4328 0.1263
C 2.0528 4.4829 -1.5619
H -3.4119 -3.9048 2.1398
C -1.3463 -2.1735 -0.7206
O -2.9231 -1.7938 -2.3587
C -1.6438 -3.2289 1.2003
C -0.0206 -1.7007 0.9617
H -1.9106 -4.3539 2.9832
N -0.6297 -2.5803 1.7566
H 2.4736 0.2706 1.2976
N -0.3120 -1.4686 -0.3167
O -0.8300 -1.9253 -2.9515
C 0.6448 1.1745 0.6101
H -2.4073 -5.1828 1.4826
C -2.3814 -4.2337 2.0141
C 1.1367 2.3482 -0.1572
H 2.4469 5.3179 -2.1263
N -1.7367 -1.9435 -2.1377
O 0.9831 -1.0454 1.5225
C 2.4050 2.3938 -0.7337
C 0.7665 4.5392 -1.0293
N -2.0713 -3.0407 -0.0677

Harmonic vibrations (cm^-1): 19, 22, 31, 35, 50, 71, 131, 141, 150, 171, 183, 204, 248, 302, 328, 372, 386, 388, 410, 429, 459, 546, 566, 584, 624, 626, 654, 704, 716, 722, 792, 803, 824, 830, 838, 943, 963, 975, 992, 1000, 1015, 1018, 1034, 1043, 1050, 1065, 1071, 1128, 1161, 1218, 1224, 1272, 1279, 1302, 1345, 1368, 1394, 1400, 1414, 1441, 1452, 1461, 1482, 1487, 1515, 1522, 1576, 1618, 1622, 1639, 1656, 1763, 3061, 3073, 3132, 3136, 3173, 3179, 3181, 3204, 3217
Zero-point energy: 542.1 kJ/mol
Entropy at 298.15 K (vibrations below 60 cm^-1 counted as 60): 563.2 J/(mol K)
Rotational constants (GHz): 0.647, 0.189, 0.164

### CN(c1ccncn1)c1nncc(N)c1CCCc1ccccc1, C18H20N6

44
CN(c1ccncn1)c1nncc(N)c1CCCc1ccccc1
H 1.9239 -2.9873 0.5051
C -1.7785 0.5655 -2.7897
H -2.5457 -0.6819 -1.1715
H 2.7049 -1.0918 -0.7330
N -1.6030 0.6646 -4.1126
C -2.2126 1.8981 1.9070
H 3.2782 0.4808 2.6091
C -1.1398 2.9139 -2.6948
N -1.3648 1.6307 -2.0336
C -1.9713 -0.3858 -4.8454
N -0.6246 0.2002 2.5494
C -1.2157 0.9660 1.5748
C 0.2249 -0.0504 -0.2116
H -3.1431 -2.5110 -2.7298
H 1.6025 -4.1643 2.6489
C -0.8930 0.8460 0.2254
H 0.1786 -0.9740 0.3722
N -2.8384 2.6607 1.0289
C -1.6281 1.6617 -0.6418
C 2.9064 -0.5365 2.6161
H -1.8177 -0.2873 -5.9125
H 1.5787 1.2427 0.8782
H -0.7357 0.5150 3.4966
N -2.5017 -1.5290 -4.4289
H 3.6868 0.1192 0.0780
N -2.5556 2.5380 -0.2679
C -2.6914 -1.6002 -3.1013
H 2.9671 -0.6943 4.7537
H 2.1121 -3.0199 4.7838
H -2.5075 2.0401 2.9400
H -0.4413 2.7764 -3.5132
H -2.0683 3.3281 -3.0852
C 2.6139 -1.1675 1.4033
C 2.7295 -1.1972 3.8266
C 2.1486 -2.4816 1.4356
C 1.5937 0.6193 -0.0197
C 1.9678 -3.1472 2.6453
H 0.1085 -0.3371 -1.2540
C -2.3539 -0.5906 -2.2294
H 1.7797 1.2895 -0.8601
C 2.7287 -0.4014 0.1122
C 2.2530 -2.5052 3.8442
H -0.7295 3.5989 -1.9598
H 0.2739 -0.2141 2.3612

Harmonic vibrations (cm^-1): 14, 29, 33, 50, 55, 65, 78, 86, 101, 116, 162, 179, 200, 225, 230, 299, 306, 340, 347, 361, 376, 387, 397, 413, 432, 472, 476, 501, 517, 547, 565, 570, 591, 628, 642, 678, 681, 713, 716, 752, 766, 790, 811, 818, 837, 844, 866, 882, 902, 908, 934, 972, 983, 992, 998, 1009, 1017, 1019, 1021, 1039, 1050, 1063, 1081, 1099, 1104, 1120, 1147, 1151, 1170, 1177, 1198, 1200, 1210, 1223, 1231, 1238, 1257, 1270, 1318, 1321, 1339, 1344, 1357, 1369, 1374, 1389, 1396, 1418, 1429, 1458, 1486, 1487, 1491, 1495, 1500, 1508, 1516, 1532, 1536, 1593, 1607, 1613, 1630, 1638, 1652, 1670, 3030, 3038, 3042, 3056, 3080, 3091, 3123, 3138, 3164, 3166, 3170, 3173, 3176, 3181, 3187, 3196, 3209, 3217, 3568, 3685
Zero-point energy: 950.3 kJ/mol
Entropy at 298.15 K (vibrations below 60 cm^-1 counted as 60): 636.4 J/(mol K)
Rotational constants (GHz): 0.377, 0.150, 0.127

### O=C(S)/C=C/[C@@H](O)C(F)F, C5H6F2O2S

16
O=C(S)/C=C/[C@@H](O)C(F)F
O -0.6422 -1.7939 0.6773
C 0.0371 0.8272 0.9013
C -0.4922 -1.5352 -1.6919
H 1.1361 -1.8732 -0.3945
C 0.1906 -1.3189 -0.3518
H -1.4409 -1.0088 -1.7816
C 0.4835 0.1276 -0.1418
F -0.7281 -2.8676 -1.8435
S -0.2794 2.9937 2.5082
F 0.3299 -1.1532 -2.6956
H -0.7786 -2.7340 0.5380
H -0.5687 0.3707 1.6711
H 1.0925 0.6195 -0.8900
O 1.0423 2.8813 0.2237
C 0.3856 2.2634 1.0238
H 0.2325 4.2015 2.2472

Harmonic vibrations (cm^-1): 30, 70, 81, 129, 138, 212, 256, 291, 359, 374, 391, 436, 462, 499, 562, 630, 668, 836, 864, 880, 972, 1010, 1085, 1090, 1130, 1154, 1178, 1227, 1290, 1320, 1331, 1383, 1424, 1439, 1701, 1747, 2713, 3008, 3116, 3188, 3207, 3841
Zero-point energy: 285.4 kJ/mol
Entropy at 298.15 K (vibrations below 60 cm^-1 counted as 60): 433.2 J/(mol K)
Rotational constants (GHz): 2.706, 0.436, 0.387